Bond dissociation enthalpies, calculated (isolated molecules, 298.15 K, some bonds left out, from a machine-learned potential, ±0.5 kcal/mol)

O=[N+]([O-])c1nnc(Cl)[nH]1:

bond,radicals formed,bond dissociation enthalpy (kcal/mol)
N-H,O=[N+]([O-])C1=NN=C(Cl)[N]1 + [H],102.8
C-Cl,O=[N+]([O-])c1nn[c][nH]1 + [Cl],99.5
C-N,O=[N+][O-] + Clc1nn[c][nH]1,70.3

O=[N+]([O-])c1nnc(Cl)o1:

bond,radicals formed,bond dissociation enthalpy (kcal/mol)
C-Cl,O=[N+]([O-])c1nn[c]o1 + [Cl],100.7
C-N,O=[N+][O-] + Clc1nn[c]o1,66.1

O=[N+]([O-])c1nncc(B(O)O)c1Cl:

bond,radicals formed,bond dissociation enthalpy (kcal/mol)
B-O,O=[N+]([O-])c1nncc([B]O)c1Cl + [OH],147.9
C-B,O=[N+]([O-])c1nnc[c]c1Cl + O[B]O,116.2
O-H,[O]B(O)c1cnnc([N+](=O)[O-])c1Cl + [H],112.4
C-H,O=[N+]([O-])c1nn[c]c(B(O)O)c1Cl + [H],108.1
C-Cl,O=[N+]([O-])c1[c]c(B(O)O)cnn1 + [Cl],91.1

O=[N+]([O-])c1nncnc1C=NO:

bond,radicals formed,bond dissociation enthalpy (kcal/mol)
C-H,O=[N+]([O-])c1nn[c]nc1C=NO + [H],111.8
C-H,O=[N+]([O-])c1nncnc1[C]=NO + [H],105.4
C-C,O=[N+]([O-])c1[c]ncnn1 + [CH]=NO,105.1
O-H,[O]N=Cc1ncnnc1[N+](=O)[O-] + [H],84.4
N-O,[N]=Cc1ncnnc1[N+](=O)[O-] + [OH],66.2
C-N,O=[N+][O-] + ON=Cc1[c]nncn1,59.7

O=[N+]([O-])c1nncs1:

bond,radicals formed,bond dissociation enthalpy (kcal/mol)
C-H,O=[N+]([O-])c1nn[c]s1 + [H],114.4
C-N,O=[N+][O-] + [c]1nncs1,63.8